## Conformers (computed, isolated molecules, atoms numbered as in the SMILES, hydrogens last, from a machine-learned potential, ±0.004 eV)

### C#C[C@H]1CCCN[C@](S)(N(C)C)[C@H]1C

conformer: shape | ΔE (eV)
- 1: N7-C8-S9-H24 -51°; N7-C8-N10-C11 -176° | 0.000
- 2: N7-C8-S9-H24 157°; N7-C8-N10-C11 53° | 0.035
- 3: N7-C8-S9-H24 64°; N7-C8-N10-C11 -174° | 0.135
- 4: N7-C8-S9-H24 59°; N7-C8-N10-C11 54° | 0.142
- 5: N7-C8-S9-H24 -44°; N7-C8-N10-C11 57° | 0.236

### C#C[C@H]1CCCN[C@](S)(N(C)C)[C@@H]1C

- 1: N7-C8-S9-H24 -164°; N7-C8-N10-C11 55° | 0.000
- 2: N7-C8-S9-H24 -34°; N7-C8-N10-C11 61° | 0.048
- 3: N7-C8-S9-H24 104°; N7-C8-N10-C11 -166° | 0.080
- 4: N7-C8-S9-H24 160°; N7-C8-N10-C11 -65° | 0.092
- 5: N7-C8-S9-H24 -60°; N7-C8-N10-C11 -167° | 0.093

### C#C[C@H]1CCCN[C@@](S)(N(C)C)[C@H]1C

- 1: N7-C8-S9-H24 46°; N7-C8-N10-C11 -42° | 0.000
- 2: N7-C8-S9-H24 -161°; N7-C8-N10-C11 -168° | 0.045
- 3: N7-C8-S9-H24 -27°; N7-C8-N10-C11 -45° | 0.093
- 4: N7-C8-S9-H24 53°; N7-C8-N10-C11 -70° | 0.243

### C#C[C@H]1CCCN[C@@](S)(N(C)C)[C@@H]1C

- 1: N7-C8-S9-H24 41°; N7-C8-N10-C11 175° | 0.000
- 2: N7-C8-S9-H24 164°; N7-C8-N10-C11 -48° | 0.063
- 3: N7-C8-S9-H24 -59°; N7-C8-N10-C11 176° | 0.096
- 4: N7-C8-S9-H24 165°; N7-C8-N10-C11 69° | 0.098
- 5: N7-C8-S9-H24 44°; N7-C8-N10-C11 -57° | 0.106

### C#C[C@H]1CCCN[C@@]1(/C(S)=N\C[Si](C)(C)c1nnon1)[N+](=O)[O-]

- 1: N7-C8-C9-S10 -38°; C8-C9-S10-H33 10°; C9-N11-C12-Si13 -124°; N11-C12-Si13-C14 64°; C12-Si13-C16-N17 -36°; C2 on C3 equatorial; C9 on C8 equatorial; N21 on C8 axial | 0.000
- 2: N7-C8-C9-S10 135°; C8-C9-S10-H33 23°; C9-N11-C12-Si13 -119°; N11-C12-Si13-C14 75°; C12-Si13-C16-N17 -168°; C2 on C3 equatorial; C9 on C8 equatorial; N21 on C8 axial | 0.052
- 3: N7-C8-C9-S10 -128°; C8-C9-S10-H33 -172°; C9-N11-C12-Si13 -126°; N11-C12-Si13-C14 60°; C12-Si13-C16-N17 -136°; C2 on C3 axial; C9 on C8 axial; N21 on C8 equatorial | 0.080
- 4: N7-C8-C9-S10 -34°; C8-C9-S10-H33 -166°; C9-N11-C12-Si13 160°; N11-C12-Si13-C14 -172°; C12-Si13-C16-N17 -79° | 0.123
- 5: N7-C8-C9-S10 -148°; C8-C9-S10-H33 -178°; C9-N11-C12-Si13 152°; N11-C12-Si13-C14 62°; C12-Si13-C16-N17 178°; C2 on C3 axial; C9 on C8 axial; N21 on C8 equatorial | 0.178

### C#C[C@H]1CCCN[C@@H]1P(C)C

- 1: N7-C8-P9-C10 167°; C2 on C3 axial; P9 on C8 axial | 0.000
- 2: N7-C8-P9-C10 -56°; C2 on C3 equatorial; P9 on C8 equatorial | 0.007
- 3: N7-C8-P9-C10 49°; C2 on C3 equatorial; P9 on C8 equatorial | 0.018
- 4: N7-C8-P9-C10 146°; C2 on C3 equatorial; P9 on C8 equatorial | 0.137
- 5: N7-C8-P9-C10 71° | 0.186